**Computed bonds broken and formed (gas phase, 298.15 K, bond dissociation enthalpies in kcal/mol, ±0.5 kcal/mol)**

CC(=O)NCSCC#N + chloromethane, CCl → methane, C + N#CCSCNC(=O)CCl: ΔH 0.3 kcal/mol
  broken: H-C in CC(=O)NCSCC#N 99.2, C-Cl in chloromethane, CCl 83.6
  formed: H-C in methane, C 104.7, C-Cl in N#CCSCNC(=O)CCl 77.8

CC(=O)OC=CCF + hydrogen sulfide, S → CC(=O)OS + C=CCF: ΔH 19.0 kcal/mol
  broken: O-C in CC(=O)OC=CCF 100.8, S-H in hydrogen sulfide, S 90.9
  formed: O-S in CC(=O)OS 61.0, C-H in C=CCF 111.7